Calculated enthalpies of homolysis of O=C(c1ncccn1)C1CCCCN1 (isolated molecules, 298.15 K, some bonds left out, from a machine-learned potential, ±0.03 eV)

| bond | radicals formed | enthalpy of homolysis (eV) |
| --- | --- | --- |
| C-C | O=[C]c1ncccn1 + [CH]1CCCCN1 | 3.367 |
| C-C | O=[C]C1CCCCN1 + [c]1ncccn1 | 3.882 |
| C-H | O=C(c1ncccn1)C1CCC[CH]N1 + [H] (hydrogen atom) | 3.989 |
| N-H | O=C(c1ncccn1)C1CCCC[N]1 + [H] (hydrogen atom) | 4.176 |
| C-H | O=C(c1ncccn1)C1C[CH]CCN1 + [H] (hydrogen atom) | 4.278 |
| C-H | O=C(c1ncccn1)C1[CH]CCCN1 + [H] (hydrogen atom) | 4.320 |
| C-H | O=C(c1ncccn1)C1CC[CH]CN1 + [H] (hydrogen atom) | 4.332 |
| C-H | O=C(c1n[c]ccn1)C1CCCCN1 + [H] (hydrogen atom) | 4.627 |
| C-H | O=C(c1nc[c]cn1)C1CCCCN1 + [H] (hydrogen atom) | 4.967 |